**Calculated bond lengths and angles (isolated molecules, atoms numbered as in the SMILES, hydrogens last)**

COc1ccc(/C=C/C=C\c2ccncc2)cc1

| bond | length (Å) |
| --- | --- |
| C1-O2 | 1.415 |
| O2-C3 | 1.357 |
| C3:C4 | 1.390 |
| C4:C5 | 1.393 |
| C5:C6 | 1.393 |
| C6-C7 | 1.459 |
| C7=C8 | 1.347 |
| C8-C9 | 1.446 |
| C9=C10 | 1.348 |
| C10-C11 | 1.467 |
| C11:C12 | 1.397 |
| C12:C13 | 1.387 |
| C13:N14 | 1.336 |
| N14:C15 | 1.336 |
| C15:C16 | 1.389 |
| C6:C17 | 1.405 |
| C17:C18 | 1.379 |
| C18:C3 | 1.399 |
| C16:C11 | 1.397 |

| angle | value (degrees) |
| --- | --- |
| C1-O2-C3 | 116.9 |
| O2-C3-C4 | 124.7 |
| O2-C3-C18 | 115.7 |
| C4-C3-C18 | 119.7 |
| C3-C4-C5 | 119.3 |
| C4-C5-C6 | 122.0 |
| C5-C6-C7 | 119.2 |
| C5-C6-C17 | 117.6 |
| C7-C6-C17 | 123.2 |
| C6-C7-C8 | 126.7 |
| C7-C8-C9 | 122.1 |
| C8-C9-C10 | 127.0 |
| C9-C10-C11 | 126.9 |
| C10-C11-C12 | 120.0 |

COc1ccc(/C=C\C=C\c2ccncc2)cc1

| bond | length (Å) |
| --- | --- |
| C1-O2 | 1.415 |
| O2-C3 | 1.358 |
| C3:C4 | 1.397 |
| C4:C5 | 1.381 |
| C5:C6 | 1.403 |
| C6-C7 | 1.467 |
| C7=C8 | 1.349 |
| C8-C9 | 1.446 |
| C9=C10 | 1.346 |
| C10-C11 | 1.461 |
| C11:C12 | 1.396 |
| C12:C13 | 1.389 |
| C13:N14 | 1.334 |
| N14:C15 | 1.339 |
| C15:C16 | 1.386 |
| C6:C17 | 1.394 |
| C17:C18 | 1.394 |
| C18:C3 | 1.392 |
| C16:C11 | 1.399 |

| angle | value (degrees) |
| --- | --- |
| C1-O2-C3 | 116.9 |
| O2-C3-C4 | 115.8 |
| O2-C3-C18 | 124.5 |
| C4-C3-C18 | 119.6 |
| C3-C4-C5 | 120.0 |
| C4-C5-C6 | 121.4 |
| C5-C6-C7 | 119.3 |
| C5-C6-C17 | 117.6 |
| C7-C6-C17 | 123.0 |
| C6-C7-C8 | 127.3 |
| C7-C8-C9 | 126.2 |
| C8-C9-C10 | 122.8 |
| C9-C10-C11 | 125.8 |
| C10-C11-C12 | 119.7 |

CC(C)(C)NC(=O)[C@@H]1CNSC[C@@](S)(B(O)O)C1

| bond | length (Å) |
| --- | --- |
| C1-C2 | 1.526 |
| C2-C3 | 1.527 |
| C2-C4 | 1.523 |
| C2-N5 | 1.470 |
| N5-C6 | 1.354 |
| C6=O7 | 1.221 |
| C6-C8 | 1.527 |
| C8-C9 | 1.523 |
| C9-N10 | 1.461 |
| N10-S11 | 1.697 |
| S11-C12 | 1.807 |
| C12-C13 | 1.534 |
| C13-S14 | 1.835 |
| C13-B15 | 1.610 |
| B15-O16 | 1.354 |
| B15-O17 | 1.362 |
| C13-C18 | 1.549 |
| C18-C8 | 1.548 |

| angle | value (degrees) |
| --- | --- |
| C1-C2-C3 | 110.7 |
| C1-C2-C4 | 109.9 |
| C1-C2-N5 | 110.0 |
| C3-C2-C4 | 110.0 |
| C3-C2-N5 | 110.1 |
| C4-C2-N5 | 106.1 |
| C2-N5-C6 | 125.3 |
| N5-C6-O7 | 124.0 |
| N5-C6-C8 | 113.7 |
| O7-C6-C8 | 122.3 |
| C6-C8-C9 | 109.6 |
| C6-C8-C18 | 108.3 |
| C9-C8-C18 | 113.7 |
| C8-C9-N10 | 111.0 |

CC(C)(C)NC(=O)[C@@H]1CNSC[C@](S)(B(O)O)C1

| bond | length (Å) |
| --- | --- |
| C1-C2 | 1.527 |
| C2-C3 | 1.523 |
| C2-C4 | 1.526 |
| C2-N5 | 1.469 |
| N5-C6 | 1.355 |
| C6=O7 | 1.222 |
| C6-C8 | 1.523 |
| C8-C9 | 1.531 |
| C9-N10 | 1.461 |
| N10-S11 | 1.680 |
| S11-C12 | 1.817 |
| C12-C13 | 1.542 |
| C13-S14 | 1.833 |
| C13-B15 | 1.592 |
| B15-O16 | 1.359 |
| B15-O17 | 1.361 |
| C13-C18 | 1.542 |
| C18-C8 | 1.541 |

| angle | value (degrees) |
| --- | --- |
| C1-C2-C3 | 110.0 |
| C1-C2-C4 | 110.6 |
| C1-C2-N5 | 110.2 |
| C3-C2-C4 | 109.9 |
| C3-C2-N5 | 106.1 |
| C4-C2-N5 | 110.0 |
| C2-N5-C6 | 125.3 |
| N5-C6-O7 | 124.3 |
| N5-C6-C8 | 113.4 |
| O7-C6-C8 | 122.3 |
| C6-C8-C9 | 110.2 |
| C6-C8-C18 | 109.2 |
| C9-C8-C18 | 111.6 |
| C8-C9-N10 | 115.6 |

NS(=O)(=O)[C@@H]1CO[C@@H]2N[C@@H](F)C[C@@H]12

| bond | length (Å) |
| --- | --- |
| N1-S2 | 1.642 |
| S2=O3 | 1.429 |
| S2=O4 | 1.429 |
| S2-C5 | 1.768 |
| C5-C6 | 1.567 |
| C6-O7 | 1.439 |
| O7-C8 | 1.406 |
| C8-N9 | 1.438 |
| N9-C10 | 1.445 |
| C10-F11 | 1.406 |
| C10-C12 | 1.553 |
| C12-C13 | 1.515 |
| C13-C5 | 1.512 |
| C13-C8 | 1.505 |

| angle | value (degrees) |
| --- | --- |
| N1-S2-O3 | 107.9 |
| N1-S2-O4 | 107.5 |
| N1-S2-C5 | 103.7 |
| O3-S2-O4 | 121.9 |
| O3-S2-C5 | 107.1 |
| O4-S2-C5 | 107.3 |
| S2-C5-C6 | 113.6 |
| S2-C5-C13 | 115.2 |
| C6-C5-C13 | 100.7 |
| C5-C6-O7 | 107.3 |
| C6-O7-C8 | 103.2 |
| O7-C8-N9 | 119.2 |
| O7-C8-C13 | 103.7 |
| N9-C8-C13 | 100.8 |

NS(=O)(=O)[C@@H]1CO[C@@H]2N[C@H](F)C[C@@H]12

| bond | length (Å) |
| --- | --- |
| N1-S2 | 1.641 |
| S2=O3 | 1.428 |
| S2=O4 | 1.429 |
| S2-C5 | 1.769 |
| C5-C6 | 1.567 |
| C6-O7 | 1.439 |
| O7-C8 | 1.411 |
| C8-N9 | 1.432 |
| N9-C10 | 1.444 |
| C10-F11 | 1.394 |
| C10-C12 | 1.544 |
| C12-C13 | 1.511 |
| C13-C5 | 1.510 |
| C13-C8 | 1.506 |

| angle | value (degrees) |
| --- | --- |
| N1-S2-O3 | 108.3 |
| N1-S2-O4 | 107.3 |
| N1-S2-C5 | 103.6 |
| O3-S2-O4 | 121.9 |
| O3-S2-C5 | 107.0 |
| O4-S2-C5 | 107.3 |
| S2-C5-C6 | 113.6 |
| S2-C5-C13 | 115.3 |
| C6-C5-C13 | 100.7 |
| C5-C6-O7 | 107.3 |
| C6-O7-C8 | 103.3 |
| O7-C8-N9 | 119.4 |
| O7-C8-C13 | 103.5 |
| N9-C8-C13 | 102.5 |